Calculated conformers (gas phase, atoms numbered as in the SMILES, hydrogens last, ±0.4 kJ/mol)

**CC/C=C/C=N/P(C)C**

conformer  shape                                                 relative energy (kJ/mol)
1          C1-C2-C3-C4 0°; C3-C4-C5-N6 180°; C5-N6-P7-C8 131°    0.00
2          C1-C2-C3-C4 119°; C3-C4-C5-N6 180°; C5-N6-P7-C8 129°  0.23
3          C1-C2-C3-C4 0°; C3-C4-C5-N6 0°; C5-N6-P7-C8 130°      10.72
4          C1-C2-C3-C4 119°; C3-C4-C5-N6 0°; C5-N6-P7-C8 130°    10.81
5          C1-C2-C3-C4 0°; C3-C4-C5-N6 -180°; C5-N6-P7-C8 50°    23.27

**CC/C=C/C=N\P(C)C**

conformer  shape                                                  relative energy (kJ/mol)
1          C1-C2-C3-C4 2°; C3-C4-C5-N6 178°; C5-N6-P7-C8 -76°     0.00
2          C1-C2-C3-C4 -119°; C3-C4-C5-N6 176°; C5-N6-P7-C8 -77°  0.66
3          C1-C2-C3-C4 120°; C3-C4-C5-N6 26°; C5-N6-P7-C8 159°    13.97
4          C1-C2-C3-C4 119°; C3-C4-C5-N6 -25°; C5-N6-P7-C8 -59°   14.50

**CC/C=C\C=N/P(C)C**

conformer  shape                                                   relative energy (kJ/mol)
1          C1-C2-C3-C4 -117°; C3-C4-C5-N6 -172°; C5-N6-P7-C8 74°   0.00
2          C1-C2-C3-C4 -122°; C3-C4-C5-N6 -170°; C5-N6-P7-C8 173°  0.01
3          C1-C2-C3-C4 -116°; C3-C4-C5-N6 171°; C5-N6-P7-C8 -74°   0.15

**CC(=O)OOC(C)=O**

conformer  shape                                                 relative energy (kJ/mol)
1          C1-C2-O4-O5 178°; C2-O4-O5-C6 -78°; O4-O5-C6-C7 178°  0.00
2          C1-C2-O4-O5 -1°; C2-O4-O5-C6 92°; O4-O5-C6-C7 173°    17.69

**C[C@@H]1O[C@H]1CCl**

conformer  shape              relative energy (kJ/mol)
1          O3-C4-C5-Cl6 162°  0.00
2          O3-C4-C5-Cl6 -81°  2.90

**CC(=O)N/C(=C/c1ccc([N+](=O)[O-])cc1)C1CC1**

conformer  shape                                                                                            relative energy (kJ/mol)
1          C1-C2-N4-C5 -180°; C2-N4-C5-C6 4°; C5-C6-C7-C8 35°; C9-C10-N11-O12 -2°; N4-C5-C16-C17 -60°       0.00
2          C1-C2-N4-C5 -179°; C2-N4-C5-C6 5°; C5-C6-C7-C8 36°; C9-C10-N11-O12 178°; N4-C5-C16-C17 -131°     0.28
3          C1-C2-N4-C5 -179°; C2-N4-C5-C6 151°; C5-C6-C7-C8 -150°; C9-C10-N11-O12 179°; N4-C5-C16-C17 -59°  9.63
4          C1-C2-N4-C5 177°; C2-N4-C5-C6 -150°; C5-C6-C7-C8 150°; C9-C10-N11-O12 0°; N4-C5-C16-C17 128°     9.81
5          C1-C2-N4-C5 -179°; C2-N4-C5-C6 -4°; C5-C6-C7-C8 -80°; C9-C10-N11-O12 1°; N4-C5-C16-C17 -35°      14.65